Enthalpies of homolysis (computed, isolated molecules, 298.15 K, some bonds left out, ±1.8 kJ/mol)

NC1CN(Cl)CCO1

| bond | radicals formed | enthalpy of homolysis (kJ/mol) |
| --- | --- | --- |
| Cl-N | NC1C[N]CCO1 + [Cl] | 244 |
| C-N | [NH2] + ClN1C[CH]OCC1 | 381 |
| C-H | N[C]1CN(Cl)CCO1 + [H] | 403 |
| C-H | NC1CN(Cl)C[CH]O1 + [H] | 406 |
| N-H | [NH]C1CN(Cl)CCO1 + [H] | 432 |

N#CC(Br)CF

| bond | radicals formed | enthalpy of homolysis (kJ/mol) |
| --- | --- | --- |
| C-Br | N#C[CH]CF + [Br] | 244 |
| C-C | N#C[CH]Br + [CH2]F | 340 |
| C-H | N#C[C](Br)CF + [H] | 381 |
| C-H | N#CC(Br)[CH]F + [H] | 410 |
| C-F | [CH2]C(Br)C#N + [F] | 456 |
| C-C | [C]#N + FC[CH]Br | 471 |